Bond dissociation enthalpy by substituent (calculated, gas phase, 298.15 K, from a machine-learned potential, ±0.5 kcal/mol):

substituent: molecule | product | bond dissociation enthalpy (kcal/mol)
2-furyl: O=C(O)CC(=O)SCc1ccco1 | O=C(O)CC(=O)[S] + [CH2]c1ccco1 | 63.1
chloro: O=C(O)CC(=O)SCCl | O=C(O)CC(=O)[S] + [CH2]Cl | 73.6
amino: NCSC(=O)CC(=O)O | [CH2]N + O=C(O)CC(=O)[S] | 74.4
H: CSC(=O)CC(=O)O | [CH3] + O=C(O)CC(=O)[S] | 78.9
trimethylsilyl: C[Si](C)(C)CSC(=O)CC(=O)O | [CH2][Si](C)(C)C + O=C(O)CC(=O)[S] | 79.3
carboxymethyl: O=C(O)CCSC(=O)CC(=O)O | [CH2]CC(=O)O + O=C(O)CC(=O)[S] | 79.5
ethyl: CCCSC(=O)CC(=O)O | [CH2]CC + O=C(O)CC(=O)[S] | 80.0

fluoro: O=C(OCF)C(O)C1CC1 | O=[C]C(O)C1CC1 + [O]CF | 96.0
bromo: O=C(OCBr)C(O)C1CC1 | O=[C]C(O)C1CC1 + [O]CBr | 97.3
chloro: O=C(OCCl)C(O)C1CC1 | O=[C]C(O)C1CC1 + [O]CCl | 97.8
acetoxy: CC(=O)OCOC(=O)C(O)C1CC1 | CC(=O)OC[O] + O=[C]C(O)C1CC1 | 98.6
methylthio: CSCOC(=O)C(O)C1CC1 | CSC[O] + O=[C]C(O)C1CC1 | 98.6
methoxy: COCOC(=O)C(O)C1CC1 | COC[O] + O=[C]C(O)C1CC1 | 98.9
carbamoyl: NC(=O)COC(=O)C(O)C1CC1 | NC(=O)C[O] + O=[C]C(O)C1CC1 | 99.6
nitro: O=C(OC[N+](=O)[O-])C(O)C1CC1 | O=[C]C(O)C1CC1 + [O]C[N+](=O)[O-] | 100.1
hydroxy: O=C(OCO)C(O)C1CC1 | O=[C]C(O)C1CC1 + [O]CO | 100.7
trifluoromethyl: O=C(OCC(F)(F)F)C(O)C1CC1 | O=[C]C(O)C1CC1 + [O]CC(F)(F)F | 100.9
acetyl: CC(=O)COC(=O)C(O)C1CC1 | CC(=O)C[O] + O=[C]C(O)C1CC1 | 101.0
mercapto: O=C(OCS)C(O)C1CC1 | O=[C]C(O)C1CC1 + [O]CS | 101.2
cyano: N#CCOC(=O)C(O)C1CC1 | N#CC[O] + O=[C]C(O)C1CC1 | 101.3
amino: NCOC(=O)C(O)C1CC1 | NC[O] + O=[C]C(O)C1CC1 | 101.4
hydroxymethyl: O=C(OCCO)C(O)C1CC1 | O=[C]C(O)C1CC1 + [O]CCO | 101.5
formyl: O=CCOC(=O)C(O)C1CC1 | [O]CC=O + O=[C]C(O)C1CC1 | 101.6
aminomethyl: NCCOC(=O)C(O)C1CC1 | NCC[O] + O=[C]C(O)C1CC1 | 101.6
ethynyl: C#CCOC(=O)C(O)C1CC1 | C#CC[O] + O=[C]C(O)C1CC1 | 101.8
methylsulfonyl: CS(=O)(=O)COC(=O)C(O)C1CC1 | CS(=O)(=O)C[O] + O=[C]C(O)C1CC1 | 101.8
tert-butyl: CC(C)(C)COC(=O)C(O)C1CC1 | CC(C)(C)C[O] + O=[C]C(O)C1CC1 | 101.8
phenyl: O=C(OCc1ccccc1)C(O)C1CC1 | O=[C]C(O)C1CC1 + [O]Cc1ccccc1 | 102.1
vinyl: C=CCOC(=O)C(O)C1CC1 | C=CC[O] + O=[C]C(O)C1CC1 | 102.1
cyclopropyl: O=C(OCC1CC1)C(O)C1CC1 | O=[C]C(O)C1CC1 + [O]CC1CC1 | 102.2
H: COC(=O)C(O)C1CC1 | C[O] + O=[C]C(O)C1CC1 | 102.2
methyl: CCOC(=O)C(O)C1CC1 | CC[O] + O=[C]C(O)C1CC1 | 102.3
ethyl: CCCOC(=O)C(O)C1CC1 | CCC[O] + O=[C]C(O)C1CC1 | 102.5
benzyl: O=C(OCCc1ccccc1)C(O)C1CC1 | O=[C]C(O)C1CC1 + [O]CCc1ccccc1 | 102.5
isopropyl: CC(C)COC(=O)C(O)C1CC1 | CC(C)C[O] + O=[C]C(O)C1CC1 | 102.6
carboxy: O=C(O)COC(=O)C(O)C1CC1 | [O]CC(=O)O + O=[C]C(O)C1CC1 | 102.7
acetamido: CC(=O)NCOC(=O)C(O)C1CC1 | CC(=O)NC[O] + O=[C]C(O)C1CC1 | 102.7
dimethylamino: CN(C)COC(=O)C(O)C1CC1 | CN(C)C[O] + O=[C]C(O)C1CC1 | 102.9
methoxycarbonyl: COC(=O)COC(=O)C(O)C1CC1 | COC(=O)C[O] + O=[C]C(O)C1CC1 | 103.5

tert-butyl: CC(C)(C)N1CCC(F)CC1 | CC(C)(C)N1[CH]CC(F)CC1 + [H] | 91.3
isopropyl: CC(C)N1CCC(F)CC1 | CC(C)N1[CH]CC(F)CC1 + [H] | 91.8
vinyl: C=CN1CCC(F)CC1 | C=CN1[CH]CC(F)CC1 + [H] | 91.9
H: FC1CCNCC1 | FC1C[CH]NCC1 + [H] | 91.9
ethyl: CCN1CCC(F)CC1 | CCN1[CH]CC(F)CC1 + [H] | 92.1
phenyl: FC1CCN(c2ccccc2)CC1 | FC1C[CH]N(c2ccccc2)CC1 + [H] | 92.6
benzyl: FC1CCN(Cc2ccccc2)CC1 | FC1C[CH]N(Cc2ccccc2)CC1 + [H] | 92.7
methyl: CN1CCC(F)CC1 | CN1[CH]CC(F)CC1 + [H] | 92.9
dimethylamino: CN(C)N1CCC(F)CC1 | CN(C)N1[CH]CC(F)CC1 + [H] | 92.9
aminomethyl: NCN1CCC(F)CC1 | NCN1[CH]CC(F)CC1 + [H] | 93.0
amino: NN1CCC(F)CC1 | NN1[CH]CC(F)CC1 + [H] | 93.1
methylthio: CSN1CCC(F)CC1 | CSN1[CH]CC(F)CC1 + [H] | 93.3
cyclopropyl: FC1CCN(C2CC2)CC1 | FC1C[CH]N(C2CC2)CC1 + [H] | 93.3
hydroxymethyl: OCN1CCC(F)CC1 | OCN1[CH]CC(F)CC1 + [H] | 93.5
acetamido: CC(=O)NN1CCC(F)CC1 | CC(=O)NN1[CH]CC(F)CC1 + [H] | 93.8
carbamoyl: NC(=O)N1CCC(F)CC1 | NC(=O)N1[CH]CC(F)CC1 + [H] | 93.9
methoxycarbonyl: COC(=O)N1CCC(F)CC1 | COC(=O)N1[CH]CC(F)CC1 + [H] | 93.9
formyl: O=CN1CCC(F)CC1 | O=CN1[CH]CC(F)CC1 + [H] | 94.0
mercapto: FC1CCN(S)CC1 | FC1C[CH]N(S)CC1 + [H] | 94.1
ethynyl: C#CN1CCC(F)CC1 | C#CN1[CH]CC(F)CC1 + [H] | 94.2
acetyl: CC(=O)N1CCC(F)CC1 | CC(=O)N1[CH]CC(F)CC1 + [H] | 94.3
carboxy: O=C(O)N1CCC(F)CC1 | O=C(O)N1[CH]CC(F)CC1 + [H] | 94.6
nitro: O=[N+]([O-])N1CCC(F)CC1 | O=[N+]([O-])N1[CH]CC(F)CC1 + [H] | 94.7
hydroxy: ON1CCC(F)CC1 | ON1[CH]CC(F)CC1 + [H] | 94.9
acetoxy: CC(=O)ON1CCC(F)CC1 | CC(=O)ON1[CH]CC(F)CC1 + [H] | 95.2
methoxy: CON1CCC(F)CC1 | CON1[CH]CC(F)CC1 + [H] | 95.3
methylsulfonyl: CS(=O)(=O)N1CCC(F)CC1 | CS(=O)(=O)N1[CH]CC(F)CC1 + [H] | 95.6
trifluoromethyl: FC1CCN(C(F)(F)F)CC1 | FC1C[CH]N(C(F)(F)F)CC1 + [H] | 95.7
cyano: N#CN1CCC(F)CC1 | N#CN1[CH]CC(F)CC1 + [H] | 95.7